Computed isomers of C5H5F3O5 (isolated molecules, 298.15 K, from a machine-learned potential, ±2 kJ/mol)

| isomer | ΔH relative to the lowest isomer listed (kJ/mol) |
| --- | --- |
| O=C(O)C[C@@H](OC(F)(F)F)C(=O)O | 0.0 |
| O=C(O)C(COC(F)(F)F)C(=O)O | 2.1 |
| O=C(O)COC(=O)COC(F)(F)F | 52.2 |
| O=C(O)[C@@H](O)C(=O)OCC(F)(F)F | 52.5 |
| CC(=O)OOC(=O)COC(F)(F)F | 303.3 |